Hydrolysis of the C(=O)-O bond with O by substituent, computed (gas phase, 298.15 K, from a machine-learned potential, ±0.8 kcal/mol):

substituent,molecule,product,reaction enthalpy (kcal/mol)
methoxy,C#Cc1cccc(C(=O)OCOC)c1,C#Cc1cccc(C(=O)O)c1 + COCO,1.2
fluoro,C#Cc1cccc(C(=O)OCF)c1,C#Cc1cccc(C(=O)O)c1 + OCF,-0.3
cyano,C#Cc1cccc(C(=O)OCC#N)c1,C#Cc1cccc(C(=O)O)c1 + N#CCO,2.3
cyclopropyl,C#Cc1cccc(C(=O)OCC2CC2)c1,C#Cc1cccc(C(=O)O)c1 + OCC1CC1,4.4
isopropyl,C#Cc1cccc(C(=O)OCC(C)C)c1,C#Cc1cccc(C(=O)O)c1 + CC(C)CO,5.2